Conformers, computed (gas phase, atoms numbered as in the SMILES, hydrogens last, machine-learned potential, ±0.4 kJ/mol)

C[C@@H]1NC[C@@](N)(B(O)O)[C@@H]1O:

conformer: shape | relative energy (kJ/mol)
- 1: C4-C5-N6-H19 40°; C4-C5-B7-O8 36°; C5-B7-O8-H21 178°; C5-B7-O9-H22 3°; C5-C10-O11-H24 -75°; hydrogen bond N6-H···O11 2.14 Å; hydrogen bond O9-H···N6 2.08 Å; hydrogen bond O11-H···N3 2.22 Å | 0.00
- 2: C4-C5-N6-H19 165°; C4-C5-B7-O8 30°; C5-B7-O8-H21 0°; C5-B7-O9-H22 -179°; C5-C10-O11-H24 76°; hydrogen bond O8-H···N3 1.91 Å | 0.63
- 3: C4-C5-N6-H19 -150°; C4-C5-B7-O8 72°; C5-B7-O8-H21 -177°; C5-B7-O9-H22 -2°; C5-C10-O11-H24 160°; hydrogen bond O9-H···N6 2.13 Å | 10.05
- 4: C4-C5-N6-H19 -60°; C4-C5-B7-O8 13°; C5-B7-O8-H21 179°; C5-B7-O9-H22 179°; C5-C10-O11-H24 71° | 38.00

C[C@@H]1NC[C@](N)(B(O)O)[C@H]1O:

- 1: C4-C5-N6-H19 54°; C4-C5-B7-O8 147°; C5-B7-O8-H21 1°; C5-B7-O9-H22 0°; C5-C10-O11-H24 -72°; hydrogen bond O8-H···N6 2.25 Å; hydrogen bond O9-H···N3 1.96 Å | 0.00
- 2: C4-C5-N6-H19 41°; C4-C5-B7-O8 -71°; C5-B7-O8-H21 178°; C5-B7-O9-H22 0°; C5-C10-O11-H24 82°; hydrogen bond O9-H···N6 2.18 Å | 19.33
- 3: C4-C5-N6-H19 -94°; C4-C5-B7-O8 110°; C5-B7-O8-H21 -178°; C5-B7-O9-H22 178°; C5-C10-O11-H24 179° | 39.89
- 4: C4-C5-N6-H19 154°; C4-C5-B7-O8 20°; C5-B7-O8-H21 177°; C5-B7-O9-H22 -176°; C5-C10-O11-H24 -63°; hydrogen bond O11-H···O9 2.29 Å | 40.89

C[C@@H]1NC[C@@H](NO)[C@@H](OCS(N)(=O)=O)[C@H]1[N+](=O)[O-]:

- 1: C4-C5-N6-O7 175°; C5-N6-O7-H28 127°; C5-C8-O9-C10 -100°; C8-O9-C10-S11 -111°; O9-C10-S11-N12 62°; C1 on C2 equatorial; N6 on C5 equatorial; O9 on C8 axial; N16 on C15 equatorial; hydrogen bond N12-H···O17 2.27 Å | 0.00
- 2: C4-C5-N6-O7 174°; C5-N6-O7-H28 125°; C5-C8-O9-C10 -117°; C8-O9-C10-S11 154°; O9-C10-S11-N12 -62°; C1 on C2 equatorial; N6 on C5 equatorial; O9 on C8 axial; N16 on C15 equatorial | 2.54
- 3: C4-C5-N6-O7 -78°; C5-N6-O7-H28 129°; C5-C8-O9-C10 -140°; C8-O9-C10-S11 86°; O9-C10-S11-N12 -176°; C1 on C2 equatorial; N6 on C5 equatorial; O9 on C8 axial; N16 on C15 equatorial; hydrogen bond N6-H···O13 2.27 Å | 7.61
- 4: C4-C5-N6-O7 -70°; C5-N6-O7-H28 127°; C5-C8-O9-C10 -92°; C8-O9-C10-S11 -147°; O9-C10-S11-N12 57°; C1 on C2 equatorial; N6 on C5 equatorial; O9 on C8 axial; N16 on C15 equatorial; hydrogen bond N12-H···O17 2.25 Å | 7.95
- 5: C4-C5-N6-O7 -73°; C5-N6-O7-H28 131°; C5-C8-O9-C10 -175°; C8-O9-C10-S11 64°; O9-C10-S11-N12 -85°; C1 on C2 axial; N6 on C5 axial; O9 on C8 equatorial; N16 on C15 axial | 17.95

C[C@@H]1NC[C@H](NO)[C@H](OCS(N)(=O)=O)[C@@H]1[N+](=O)[O-]:

- 1: C4-C5-N6-O7 151°; C5-N6-O7-H28 106°; C5-C8-O9-C10 115°; C8-O9-C10-S11 83°; O9-C10-S11-N12 52°; C1 on C2 equatorial; N6 on C5 axial; O9 on C8 equatorial; N16 on C15 axial; hydrogen bond N12-H···O18 2.04 Å | 0.00
- 2: C4-C5-N6-O7 151°; C5-N6-O7-H28 105°; C5-C8-O9-C10 114°; C8-O9-C10-S11 86°; O9-C10-S11-N12 56°; C1 on C2 equatorial; N6 on C5 axial; O9 on C8 equatorial; N16 on C15 axial; hydrogen bond N12-H···O17 2.11 Å | 5.50
- 3: C4-C5-N6-O7 60°; C5-N6-O7-H28 122°; C5-C8-O9-C10 171°; C8-O9-C10-S11 -60°; O9-C10-S11-N12 -166°; C1 on C2 equatorial; N6 on C5 axial; O9 on C8 equatorial; N16 on C15 axial; hydrogen bond N6-H···O18 2.09 Å | 12.70
- 4: C4-C5-N6-O7 54°; C5-N6-O7-H28 128°; C5-C8-O9-C10 55°; C8-O9-C10-S11 160°; O9-C10-S11-N12 58°; C1 on C2 equatorial; N6 on C5 axial; O9 on C8 equatorial; N16 on C15 axial; hydrogen bond N6-H···O18 2.03 Å | 13.04
- 5: C4-C5-N6-O7 66°; C5-N6-O7-H28 -124°; C5-C8-O9-C10 164°; C8-O9-C10-S11 -89°; O9-C10-S11-N12 -63°; C1 on C2 equatorial; N6 on C5 axial; O9 on C8 equatorial; N16 on C15 axial | 23.12

C[C@@H]1NC[C@@](O)(/C(F)=C\c2cc(F)cc(C(=O)O)c2)c2nc[nH]c21:

- 1: C4-C5-O6-H32 -172°; C4-C5-C7-F8 -132°; C7-C9-C10-C11 -129°; C14-C15-C16-O17 171°; C15-C16-O18-H36 180° | 0.00
- 2: C4-C5-O6-H32 -164°; C4-C5-C7-F8 44°; C7-C9-C10-C11 -57°; C14-C15-C16-O17 2°; C15-C16-O18-H36 -180° | 2.34
- 3: C4-C5-O6-H32 -164°; C4-C5-C7-F8 44°; C7-C9-C10-C11 -56°; C14-C15-C16-O17 -177°; C15-C16-O18-H36 -180° | 2.72
- 4: C4-C5-O6-H32 -164°; C4-C5-C7-F8 45°; C7-C9-C10-C11 126°; C14-C15-C16-O17 -1°; C15-C16-O18-H36 180° | 3.47

C[C@@H]1NC[C@](O)(/C(F)=C/c2cc(F)cc(C(=O)O)c2)c2nc[nH]c21:

- 1: C4-C5-O6-H32 157°; C4-C5-C7-F8 62°; C7-C9-C10-C11 -2°; C14-C15-C16-O17 0°; C15-C16-O18-H36 -180° | 0.00
- 2: C4-C5-O6-H32 159°; C4-C5-C7-F8 -68°; C7-C9-C10-C11 -6°; C14-C15-C16-O17 180°; C15-C16-O18-H36 180° | 0.69
- 3: C4-C5-O6-H32 149°; C4-C5-C7-F8 -61°; C7-C9-C10-C11 176°; C14-C15-C16-O17 179°; C15-C16-O18-H36 180° | 1.76
- 4: C4-C5-O6-H32 167°; C4-C5-C7-F8 56°; C7-C9-C10-C11 1°; C14-C15-C16-O17 -179°; C15-C16-O18-H36 -180° | 4.44